Computed geometry (isolated molecules, Å, at the energy minimum):

23
C10H11NO
C -0.5537 -0.4064 -3.5860
C 1.2983 -0.1144 -0.5756
H 0.7418 -0.1105 2.7752
H 1.5612 1.1074 -2.9137
H -2.7585 1.4513 1.9009
O 2.3464 1.1731 -2.3635
C -1.0615 -0.3855 -0.0659
N -2.4366 0.9410 2.7141
H -1.5950 -0.8925 3.1977
H -2.0760 -0.5235 -0.4181
H -0.7703 -0.4602 -4.6243
C -0.8006 -0.3207 1.2991
C 1.5505 -0.0501 0.7899
C -1.9264 -0.3679 2.3016
C -0.0288 -0.2856 -1.0010
H -1.6827 1.4909 3.1070
H -2.7599 -0.9357 1.8886
H 3.3683 0.0254 -1.0634
H 2.4083 -0.8931 -2.2268
C 0.5192 -0.1554 1.7162
H 2.5694 0.0800 1.1304
C 2.4130 -0.0092 -1.5822
C -0.3264 -0.3585 -2.4001
SMILES: C#Cc1cc(CN)ccc1CO

30
C10H18O2
O -1.8443 -0.1653 -0.1098
H 1.2522 -1.9077 2.7351
C -1.3541 3.7472 -1.5686
C 0.4603 -0.2925 0.7024
H -0.0446 -3.7372 0.6711
H 2.0878 -3.1254 1.7673
H -1.0395 -2.5364 -0.1663
H -2.2973 1.8711 -1.5137
O -0.9179 2.2433 0.8057
C 0.8497 -1.7756 0.6069
H -2.1368 0.3405 0.6553
H 2.4807 -1.3830 -0.7754
C -1.3777 4.9485 -1.4632
H 1.9787 -3.0733 -0.7038
H -1.0565 3.1915 0.7207
H -0.9382 -2.5185 1.5879
H 1.3825 0.2957 0.6538
H 2.6591 -1.4536 1.7684
H -1.4089 6.0083 -1.4073
C 1.6167 -2.0444 -0.6874
C -0.3680 -2.6945 0.6749
H 0.9891 -1.9067 -1.5681
C 1.7676 -2.0828 1.7897
H 0.0211 -0.0935 1.6836
C -1.2940 2.2883 -1.5955
C -0.4427 1.7594 -0.4411
H 0.5966 2.0689 -0.5931
H -0.2499 -0.1629 -1.3352
C -0.5049 0.2387 -0.3528
H -0.8670 1.9519 -2.5413
SMILES: C#CC[C@@H](O)[C@H](O)CC(C)(C)C

36
C15H14N2O4S
H -1.9708 1.6240 -1.0226
H 4.4427 1.0435 -0.3423
H 2.5188 2.9862 -2.6254
H 2.9609 0.6169 0.5587
S 2.5521 0.6437 -1.8833
H -2.0389 3.2395 -1.7188
C 0.1261 -3.6148 0.9339
H -3.0350 -3.2712 2.1208
C -0.1974 0.0777 0.6687
C -1.7791 -1.6987 1.4307
C -0.3594 2.0694 -2.3501
H -0.1388 3.2391 0.5015
N -2.8465 -0.7279 1.6940
C 0.6729 2.7672 -1.4827
H -2.4409 1.8227 -2.7256
N -1.4071 -5.3431 1.6624
C 0.5765 2.5565 0.0446
H 0.8765 -4.3650 0.7232
C 2.1201 2.4213 -1.7891
C 3.3601 1.1329 -0.3112
H -2.1428 -5.5303 2.3213
C -0.5499 -1.2784 0.9170
O -3.6213 -0.9795 2.6065
C -1.1116 -4.0050 1.4592
O -0.0185 1.4854 -3.3543
C -2.0664 -3.0220 1.7132
H 3.6261 3.3321 -0.3888
C 2.8448 2.5772 -0.4350
C 0.2106 1.1857 0.4136
O -2.9068 0.2599 0.9774
O 1.8618 2.9408 0.5239
H 0.5384 3.8421 -1.6495
H 1.3581 -1.9931 0.2780
H -0.6139 -5.9478 1.7861
C 0.3977 -2.2844 0.6784
C -1.7987 2.1974 -1.9346
SMILES: CC(=O)[C@@H]1[C@@H]2SC[C@@H]2O[C@@H]1C#Cc1ccc(N)cc1[N+](=O)[O-]

26
C10H13NO2
H 2.9017 1.6356 1.3403
H 2.6353 -1.1863 0.4668
C -4.1289 0.0717 -1.4024
H 5.8002 0.9982 2.9882
H 0.6563 1.1807 0.4477
C 0.0676 -0.7628 -0.3185
O 4.8293 -0.8520 1.3681
O -5.0770 0.3926 -2.4362
C -3.3918 -1.1869 -1.5906
H -3.5744 0.9311 -1.0489
H -6.0792 -0.9012 -1.0850
C 5.3202 1.3736 2.0890
C 2.2487 -0.1885 0.6142
H 4.7784 2.2886 2.3187
C 4.4417 0.2873 1.5252
H 0.4260 -1.7712 -0.4999
C -2.1082 -1.4048 -1.2534
C -5.5726 0.0541 -1.1448
N 3.1699 0.6808 1.1826
C -1.2013 -0.4507 -0.6528
H -6.0246 0.8702 -0.5956
H -3.9631 -1.9868 -2.0453
H 6.0993 1.5956 1.3621
H -1.5532 0.5565 -0.4628
H -1.6979 -2.3903 -1.4426
C 0.9976 0.1647 0.2763
SMILES: CC(=O)N/C=C/C=C/C=C\[C@@H]1CO1

13
C3H6O4
O 0.4825 0.3378 -1.5490
H -2.3206 0.5656 -0.3099
H 0.6061 -1.1044 1.2738
H -1.3594 -0.5589 0.6966
H -0.3712 1.9058 -0.6376
O 0.0359 -1.0454 -1.5433
H 1.8761 -0.0848 1.9784
H 1.9933 -0.6118 0.2844
O -1.3742 -0.8810 -1.3583
C -0.1420 0.8709 -0.3991
C 1.3148 -0.2996 1.0757
C -1.4016 -0.0093 -0.2422
O 0.6603 0.9151 0.7304
SMILES: CO[C@@H]1COOO1

35
C13H17F3O2
O 1.6936 -0.5168 -2.0084
H -2.3554 1.7657 -0.9453
H 2.0760 -2.3513 -1.0973
H -1.6453 0.8823 0.4064
H -0.5758 -1.6451 -1.4440
F -1.3355 -4.2336 2.8501
C -0.4143 3.6805 -1.2178
H 2.9351 -1.9842 -2.6081
H -2.1028 2.5726 0.6013
C 0.4991 -0.6055 0.0924
H -0.4203 0.8172 -2.1403
F -3.0807 -3.0388 2.4700
C -1.1854 -2.2835 0.5093
C -0.2996 2.3070 -0.5641
O 2.3243 0.8436 -0.2390
H -1.0239 3.6224 -2.1218
C 0.6870 -0.4573 1.4608
C -0.4385 -1.5267 -0.3778
H -0.8848 4.3964 -0.5441
H 0.3560 2.3975 0.3061
H 0.5643 4.0704 -1.4989
H -1.9143 -2.9933 0.1448
H 0.0778 -1.0932 3.4215
C -1.6771 1.8482 -0.0933
H 3.4290 -1.2008 -1.0902
C 2.5835 -1.5717 -1.6676
H 0.9851 1.8529 -2.2520
F -1.7472 -2.5162 4.0799
H 1.4162 0.2507 1.8232
C -1.7911 -2.9718 2.8251
C -0.9988 -2.1194 1.8807
H 2.7428 1.4465 -0.8600
C 1.2398 0.2506 -0.9154
C 0.3446 1.3183 -1.5438
C -0.0633 -1.2134 2.3578
SMILES: CO[C@@](O)(CC(C)C)c1ccc(C(F)(F)F)cc1